**Effects of one substituent (calculated, isolated molecules, 298.15 K, ±2 kJ/mol)**

Bond dissociation enthalpy:

substituent       molecule                         product                                   bond dissociation enthalpy (kJ/mol)
4-fluorophenyl    COC(O)(Cc1ccc(F)cc1)[Si](C)(C)C  [CH3] + C[Si](C)(C)C([O])(O)Cc1ccc(F)cc1  278
methylsulfonyl    COC(O)(CS(C)(=O)=O)[Si](C)(C)C   [CH3] + C[Si](C)(C)C([O])(O)CS(C)(=O)=O   280
2-furyl           COC(O)(Cc1ccco1)[Si](C)(C)C      [CH3] + C[Si](C)(C)C([O])(O)Cc1ccco1      281
H                 COC(C)(O)[Si](C)(C)C             [CH3] + CC([O])(O)[Si](C)(C)C             281
propynyl          CC#CCC(O)(OC)[Si](C)(C)C         CC#CCC([O])(O)[Si](C)(C)C + [CH3]         286
trifluoromethoxy  COC(O)(COC(F)(F)F)[Si](C)(C)C    [CH3] + C[Si](C)(C)C([O])(O)COC(F)(F)F    288

substituent      molecule                     product                                bond dissociation enthalpy (kJ/mol)
aminomethyl      CC(=O)NC(C)(C)CCN            [CH2]C(C)(CCN)NC(C)=O + [H]            422
benzyl           CC(=O)NC(C)(C)CCc1ccccc1     [CH2]C(C)(CCc1ccccc1)NC(C)=O + [H]     429
methylthio       CSCC(C)(C)NC(C)=O            [CH2]C(C)(CSC)NC(C)=O + [H]            430
methoxy          COCC(C)(C)NC(C)=O            [CH2]C(C)(COC)NC(C)=O + [H]            430
methyl           CCC(C)(C)NC(C)=O             [CH2]C(C)(CC)NC(C)=O + [H]             430
bromo            CC(=O)NC(C)(C)CBr            [CH2]C(C)(CBr)NC(C)=O + [H]            430
phenyl           CC(=O)NC(C)(C)Cc1ccccc1      [CH2]C(C)(Cc1ccccc1)NC(C)=O + [H]      431
chloro           CC(=O)NC(C)(C)CCl            [CH2]C(C)(CCl)NC(C)=O + [H]            431
vinyl            C=CCC(C)(C)NC(C)=O           [CH2]C(C)(CC=C)NC(C)=O + [H]           431
fluoro           CC(=O)NC(C)(C)CF             [CH2]C(C)(CF)NC(C)=O + [H]             431
methoxycarbonyl  COC(=O)CC(C)(C)NC(C)=O       [CH2]C(C)(CC(=O)OC)NC(C)=O + [H]       431
hydroxy          CC(=O)NC(C)(C)CO             [CH2]C(C)(CO)NC(C)=O + [H]             432
acetoxy          CC(=O)NC(C)(C)COC(C)=O       [CH2]C(C)(COC(C)=O)NC(C)=O + [H]       432
amino            CC(=O)NC(C)(C)CN             [CH2]C(C)(CN)NC(C)=O + [H]             432
mercapto         CC(=O)NC(C)(C)CS             [CH2]C(C)(CS)NC(C)=O + [H]             432
nitro            CC(=O)NC(C)(C)C[N+](=O)[O-]  [CH2]C(C)(C[N+](=O)[O-])NC(C)=O + [H]  433
carbamoyl        CC(=O)NC(C)(C)CC(N)=O        [CH2]C(C)(CC(N)=O)NC(C)=O + [H]        433
hydroxymethyl    CC(=O)NC(C)(C)CCO            [CH2]C(C)(CCO)NC(C)=O + [H]            433
carboxy          CC(=O)NC(C)(C)CC(=O)O        [CH2]C(C)(CC(=O)O)NC(C)=O + [H]        433
ethynyl          C#CCC(C)(C)NC(C)=O           C#CCC([CH2])(C)NC(C)=O + [H]           433

Hydrogenation of the C=O bond with [H][H]:

substituent      molecule                           product                           reaction enthalpy (kJ/mol)
nitro            O=C(C[N+](=O)[O-])c1cccc(C2CC2)c1  O=[N+]([O-])CC(O)c1cccc(C2CC2)c1  -73
chloro           O=C(CCl)c1cccc(C2CC2)c1            OC(CCl)c1cccc(C2CC2)c1            -71
fluoro           O=C(CF)c1cccc(C2CC2)c1             OC(CF)c1cccc(C2CC2)c1             -69
methoxycarbonyl  COC(=O)CC(=O)c1cccc(C2CC2)c1       COC(=O)CC(O)c1cccc(C2CC2)c1       -68
cyano            N#CCC(=O)c1cccc(C2CC2)c1           N#CCC(O)c1cccc(C2CC2)c1           -65
methylsulfonyl   CS(=O)(=O)CC(=O)c1cccc(C2CC2)c1    CS(=O)(=O)CC(O)c1cccc(C2CC2)c1    -64
dimethylamino    CN(C)CC(=O)c1cccc(C2CC2)c1         CN(C)CC(O)c1cccc(C2CC2)c1         -62
trifluoromethyl  O=C(CC(F)(F)F)c1cccc(C2CC2)c1      OC(CC(F)(F)F)c1cccc(C2CC2)c1      -62
acetoxy          CC(=O)OCC(=O)c1cccc(C2CC2)c1       CC(=O)OCC(O)c1cccc(C2CC2)c1       -62
phenyl           O=C(Cc1ccccc1)c1cccc(C2CC2)c1      OC(Cc1ccccc1)c1cccc(C2CC2)c1      -62
ethynyl          C#CCC(=O)c1cccc(C2CC2)c1           C#CCC(O)c1cccc(C2CC2)c1           -62
mercapto         O=C(CS)c1cccc(C2CC2)c1             OC(CS)c1cccc(C2CC2)c1             -59
carbamoyl        NC(=O)CC(=O)c1cccc(C2CC2)c1        NC(=O)CC(O)c1cccc(C2CC2)c1        -58
aminomethyl      NCCC(=O)c1cccc(C2CC2)c1            NCCC(O)c1cccc(C2CC2)c1            -56
amino            NCC(=O)c1cccc(C2CC2)c1             NCC(O)c1cccc(C2CC2)c1             -55
acetamido        CC(=O)NCC(=O)c1cccc(C2CC2)c1       CC(=O)NCC(O)c1cccc(C2CC2)c1       -53
methylthio       CSCC(=O)c1cccc(C2CC2)c1            CSCC(O)c1cccc(C2CC2)c1            -53
methyl           CCC(=O)c1cccc(C2CC2)c1             CCC(O)c1cccc(C2CC2)c1             -51
tert-butyl       CC(C)(C)CC(=O)c1cccc(C2CC2)c1      CC(C)(C)CC(O)c1cccc(C2CC2)c1      -48
hydroxy          O=C(CO)c1cccc(C2CC2)c1             OCC(O)c1cccc(C2CC2)c1             -47